Bond dissociation enthalpy by substituent, computed (gas phase, 298.15 K, machine-learned potential, ±0.6 kcal/mol)

substituent,molecule,product,bond dissociation enthalpy (kcal/mol)
fluoro,O=S(=O)(NCF)c1cccc(O)c1,O=S(=O)([N]CF)c1cccc(O)c1 + [H],105.3
acetamido,CC(=O)NCNS(=O)(=O)c1cccc(O)c1,CC(=O)NC[N]S(=O)(=O)c1cccc(O)c1 + [H],106.1
methoxycarbonyl,COC(=O)CNS(=O)(=O)c1cccc(O)c1,COC(=O)C[N]S(=O)(=O)c1cccc(O)c1 + [H],105.5
tert-butyl,CC(C)(C)CNS(=O)(=O)c1cccc(O)c1,CC(C)(C)C[N]S(=O)(=O)c1cccc(O)c1 + [H],100.5
ethyl,CCCNS(=O)(=O)c1cccc(O)c1,CCC[N]S(=O)(=O)c1cccc(O)c1 + [H],100.6
mercapto,O=S(=O)(NCS)c1cccc(O)c1,O=S(=O)([N]CS)c1cccc(O)c1 + [H],102.7
isopropyl,CC(C)CNS(=O)(=O)c1cccc(O)c1,CC(C)C[N]S(=O)(=O)c1cccc(O)c1 + [H],102.8
nitro,O=[N+]([O-])CNS(=O)(=O)c1cccc(O)c1,O=[N+]([O-])C[N]S(=O)(=O)c1cccc(O)c1 + [H],107.6
phenyl,O=S(=O)(NCc1ccccc1)c1cccc(O)c1,O=S(=O)([N]Cc1ccccc1)c1cccc(O)c1 + [H],102.7
carboxy,O=C(O)CNS(=O)(=O)c1cccc(O)c1,O=C(O)C[N]S(=O)(=O)c1cccc(O)c1 + [H],106.3
dimethylamino,CN(C)CNS(=O)(=O)c1cccc(O)c1,CN(C)C[N]S(=O)(=O)c1cccc(O)c1 + [H],101.2
formyl,O=CCNS(=O)(=O)c1cccc(O)c1,O=CC[N]S(=O)(=O)c1cccc(O)c1 + [H],103.8
trifluoromethyl,O=S(=O)(NCC(F)(F)F)c1cccc(O)c1,O=S(=O)([N]CC(F)(F)F)c1cccc(O)c1 + [H],101.9
aminomethyl,NCCNS(=O)(=O)c1cccc(O)c1,NCC[N]S(=O)(=O)c1cccc(O)c1 + [H],103.3
acetyl,CC(=O)CNS(=O)(=O)c1cccc(O)c1,CC(=O)C[N]S(=O)(=O)c1cccc(O)c1 + [H],103.9
ethynyl,C#CCNS(=O)(=O)c1cccc(O)c1,C#CC[N]S(=O)(=O)c1cccc(O)c1 + [H],102.8
methyl,CCNS(=O)(=O)c1cccc(O)c1,CC[N]S(=O)(=O)c1cccc(O)c1 + [H],100.9
amino,NCNS(=O)(=O)c1cccc(O)c1,NC[N]S(=O)(=O)c1cccc(O)c1 + [H],100.7
chloro,O=S(=O)(NCCl)c1cccc(O)c1,O=S(=O)([N]CCl)c1cccc(O)c1 + [H],104.9
carbamoyl,NC(=O)CNS(=O)(=O)c1cccc(O)c1,NC(=O)C[N]S(=O)(=O)c1cccc(O)c1 + [H],101.8
methylthio,CSCNS(=O)(=O)c1cccc(O)c1,CSC[N]S(=O)(=O)c1cccc(O)c1 + [H],103.3
hydroxymethyl,O=S(=O)(NCCO)c1cccc(O)c1,O=S(=O)([N]CCO)c1cccc(O)c1 + [H],101.7
acetoxy,CC(=O)OCNS(=O)(=O)c1cccc(O)c1,CC(=O)OC[N]S(=O)(=O)c1cccc(O)c1 + [H],107.6
methylsulfonyl,CS(=O)(=O)CNS(=O)(=O)c1cccc(O)c1,CS(=O)(=O)C[N]S(=O)(=O)c1cccc(O)c1 + [H],103.7
H,CNS(=O)(=O)c1cccc(O)c1,C[N]S(=O)(=O)c1cccc(O)c1 + [H],100.9
vinyl,C=CCNS(=O)(=O)c1cccc(O)c1,C=CC[N]S(=O)(=O)c1cccc(O)c1 + [H],103.4
bromo,O=S(=O)(NCBr)c1cccc(O)c1,O=S(=O)([N]CBr)c1cccc(O)c1 + [H],105.6
cyclopropyl,O=S(=O)(NCC1CC1)c1cccc(O)c1,O=S(=O)([N]CC1CC1)c1cccc(O)c1 + [H],101.2
methoxy,COCNS(=O)(=O)c1cccc(O)c1,COC[N]S(=O)(=O)c1cccc(O)c1 + [H],103.1
cyano,N#CCNS(=O)(=O)c1cccc(O)c1,N#CC[N]S(=O)(=O)c1cccc(O)c1 + [H],103.0
hydroxy,O=S(=O)(NCO)c1cccc(O)c1,O=S(=O)([N]CO)c1cccc(O)c1 + [H],105.3